**Calculated enthalpies of isomers of C5H8N2O3 (gas phase, 298.15 K, machine-learned potential, ±0.8 kJ/mol)**

isomer                       relative enthalpy (kJ/mol)
CC(=O)N/C(C)=C\[N+](=O)[O-]  0
CC(=O)N/C(C)=C/[N+](=O)[O-]  26